Conformers of Cc1cccc(OCCN(/C=N/O)C[C@]23CCCC[C@H]2CCC3)c1, calculated (isolated molecules, atoms numbered as in the SMILES, hydrogens last, from a machine-learned potential, ±0.1 kcal/mol)

conformer	shape	relative energy (kcal/mol)
1	C5-C6-O7-C8 7°; C6-O7-C8-C9 170°; O7-C8-C9-N10 -68°; C8-C9-N10-C11 -76°; C9-N10-C11-N12 7°; C14 on C15 equatorial; C23 on C15 axial; C21 on C20 equatorial	0.00
2	C5-C6-O7-C8 175°; C6-O7-C8-C9 -73°; O7-C8-C9-N10 -72°; C8-C9-N10-C11 -84°; C9-N10-C11-N12 15°; C14 on C15 equatorial; C23 on C15 axial; C21 on C20 equatorial	3.17
3	C5-C6-O7-C8 2°; C6-O7-C8-C9 180°; O7-C8-C9-N10 -173°; C8-C9-N10-C11 -79°; C9-N10-C11-N12 8°	3.39
4	C5-C6-O7-C8 -180°; C6-O7-C8-C9 -180°; O7-C8-C9-N10 179°; C8-C9-N10-C11 -78°; C9-N10-C11-N12 -167°	4.52
5	C5-C6-O7-C8 -1°; C6-O7-C8-C9 -178°; O7-C8-C9-N10 179°; C8-C9-N10-C11 87°; C9-N10-C11-N12 -9°; C14 on C15 equatorial; C23 on C15 axial; C21 on C20 equatorial	4.69